Geometry of COc1cnc(C(C)C)nc1, C8H12N2O (calculated, gas phase, Å, at the energy minimum)

Rotational constants (GHz): 3.230, 0.571, 0.543

23
COc1cnc(C(C)C)nc1
C -1.5470 -3.4084 1.9415
O -0.4468 -2.5336 2.1223
C -0.3279 -1.5278 1.2238
C 0.7506 -0.6556 1.3835
N 0.9643 0.3600 0.5644
C 0.0920 0.5268 -0.4454
C 0.3424 1.6837 -1.3758
C 0.2638 3.0053 -0.6158
C 1.6978 1.5331 -2.0616
N -0.9633 -0.2467 -0.6779
C -1.1748 -1.2743 0.1569
H -2.4927 -2.8695 2.0188
H -1.4929 -3.9114 0.9748
H -1.4798 -4.1414 2.7375
H 1.4437 -0.8053 2.2023
H -0.4483 1.6498 -2.1248
H -0.7098 3.1314 -0.1429
H 1.0287 3.0366 0.1591
H 0.4245 3.8420 -1.2954
H 2.4946 1.5362 -1.3188
H 1.7550 0.5999 -2.6215
H 1.8655 2.3578 -2.7539
H -2.0396 -1.8886 -0.0510